# Computed enthalpies of isomers (gas phase, 298.15 K)

## C17H25N3OS2 (±1 kcal/mol)

isomer: ΔH relative to the lowest isomer listed (kcal/mol)
- NN(CSc1cc2c(c3c1OCS3)CCCN2)C1CCCCC1: 14.1
- COc1cccnc1CN[C@@H]1C[C@@H]2CCS[C@@]23CNCS[C@@H]3C1: 0.0

## C4H6F2N2O (±0.19 kcal/mol)

- NC(=O)/C=N\CC(F)F: 5.8
- NC(=O)/C=N/CC(F)F: 0.0

## C15H13NO2 (±0.3 kcal/mol)

- C/C(=C\c1ccccc1)c1ccc([N+](=O)[O-])cc1: 0.2
- C/C(=C/c1ccccc1)c1ccc([N+](=O)[O-])cc1: 0.0

## C8H11NOSi (±0.2 kcal/mol)

- [SiH3]C/N=C/Oc1ccccc1: 0.7
- [SiH3]C/N=C\Oc1ccccc1: 0.0